## Binding of pairs of molecules, calculated (isolated molecules, best geometry found, against the relaxed molecules far apart, from a machine-learned potential, ±0.4 kJ/mol)

pair: binding energy (kJ/mol)
- CC(=O)OCF with fluoromethane, CF: 15

16
CC(=O)OCF and CF, binding energy 15 kJ/mol
C 1.15 0.99 -1.65
C 0.09 0.95 -0.59
O -1.05 0.62 -0.75
O 0.61 1.33 0.61
C -0.28 1.27 1.69
F -1.00 2.42 1.75
H 1.97 0.33 -1.36
H 1.55 2.00 -1.73
H 0.73 0.68 -2.60
H -0.96 0.44 1.58
H 0.34 1.20 2.58
C -0.68 -2.48 0.07
F 0.40 -1.75 0.52
H -1.34 -1.81 -0.48
H -0.32 -3.28 -0.57
H -1.20 -2.90 0.93